Conformers of O=C(OC[C@@H](O)c1ncc[nH]1)[C@@H]1CC[C@H](C(F)(F)F)[C@@H]1C(F)(F)F, calculated (isolated molecules, atoms numbered as in the SMILES, hydrogens last, ±0.4 kJ/mol)

{"conformer": "1", "shape": "O1-C2-O3-C4 12°; C2-O3-C4-C5 -80°; O3-C4-C5-O6 83°; C4-C5-O6-H28 -28°; C4-C5-C7-N8 51°; hydrogen bond O6-H···O1 1.85 Å", "relative_energy_kj_per_mol": 0.0}
{"conformer": "2", "shape": "O1-C2-O3-C4 -6°; C2-O3-C4-C5 86°; O3-C4-C5-O6 -67°; C4-C5-O6-H28 -1°; C4-C5-C7-N8 52°; hydrogen bond O6-H···O1 1.94 Å", "relative_energy_kj_per_mol": 0.7}
{"conformer": "3", "shape": "O1-C2-O3-C4 -2°; C2-O3-C4-C5 79°; O3-C4-C5-O6 115°; C4-C5-O6-H28 129°; C4-C5-C7-N8 -125°; hydrogen bond O6-H···N8 2.02 Å; hydrogen bond N11-H···O1 2.00 Å", "relative_energy_kj_per_mol": 3.0}
{"conformer": "4", "shape": "O1-C2-O3-C4 -2°; C2-O3-C4-C5 -180°; O3-C4-C5-O6 166°; C4-C5-O6-H28 139°; C4-C5-C7-N8 -140°; hydrogen bond O6-H···N8 2.09 Å", "relative_energy_kj_per_mol": 7.0}